## Computed reaction thermochemistry (gas phase, 298.15 K, from a machine-learned potential, ±4 kJ/mol)

reaction: reaction enthalpy (kJ/mol), ΔG (kJ/mol)
CC(C)(C)c1ncccc1[N+](=O)[O-] + O[N+](=O)[O-] (nitric acid) = CC(C)(C)c1ncc([N+](=O)[O-])cc1[N+](=O)[O-] + O (water): -109, -103